**Computed effects of one substituent (gas phase, 298.15 K, ±2 kJ/mol)**

Bond dissociation enthalpy

substituent: molecule | product | bond dissociation enthalpy (kJ/mol)
bromo: CC(=O)OC(C)CBr | CC([O])=O + C[CH]CBr | 359.4
silyl: CC(=O)OC(C)C[SiH3] | CC([O])=O + C[CH]C[SiH3] | 370.2
mercapto: CC(=O)OC(C)CS | CC([O])=O + C[CH]CS | 373.0
formyl: CC(=O)OC(C)CC=O | CC([O])=O + C[CH]CC=O | 375.0
trifluoromethoxy: CC(=O)OC(C)COC(F)(F)F | CC([O])=O + C[CH]COC(F)(F)F | 375.0
methoxy: COCC(C)OC(C)=O | C[CH]COC + CC([O])=O | 376.7
dimethylamino: CC(=O)OC(C)CN(C)C | CC([O])=O + C[CH]CN(C)C | 376.8
difluoromethyl: CC(=O)OC(C)CC(F)F | CC([O])=O + C[CH]CC(F)F | 376.9
methoxycarbonyl: COC(=O)CC(C)OC(C)=O | C[CH]CC(=O)OC + CC([O])=O | 377.4
ethyl: CCCC(C)OC(C)=O | C[CH]CCC + CC([O])=O | 379.1
4-pyridyl: CC(=O)OC(C)Cc1ccncc1 | CC([O])=O + C[CH]Cc1ccncc1 | 380.4
isopropenyl: C=C(C)CC(C)OC(C)=O | C=C(C)C[CH]C + CC([O])=O | 380.8

H: COC(=O)OC[Si](C)(C)C | COC([O])=O + [CH2][Si](C)(C)C | 351.5
propargyl: C#CCCOC(=O)OC[Si](C)(C)C | C#CCCOC([O])=O + [CH2][Si](C)(C)C | 353.6
acetoxy: CC(=O)OCOC(=O)OC[Si](C)(C)C | CC(=O)OCOC([O])=O + [CH2][Si](C)(C)C | 355.5
mercapto: C[Si](C)(C)COC(=O)OCS | [CH2][Si](C)(C)C + [O]C(=O)OCS | 357.7
acetyl: CC(=O)COC(=O)OC[Si](C)(C)C | CC(=O)COC([O])=O + [CH2][Si](C)(C)C | 359.5
trifluoromethyl: C[Si](C)(C)COC(=O)OCC(F)(F)F | [CH2][Si](C)(C)C + [O]C(=O)OCC(F)(F)F | 360.5
methylsulfinyl: CS(=O)COC(=O)OC[Si](C)(C)C | CS(=O)COC([O])=O + [CH2][Si](C)(C)C | 364.5

Proton affinity

substituent: molecule | product | proton affinity (kJ/mol)
trifluoromethyl: CON1CCN(C(F)(F)F)CC1 | CO[NH+]1CCN(C(F)(F)F)CC1 | 896.1
fluoro: CON1CCN(F)CC1 | CO[NH+]1CCN(F)CC1 | 897.2
acetyl: CON1CCN(C(C)=O)CC1 | CO[NH+]1CCN(C(C)=O)CC1 | 903.9
methylsulfonyl: CON1CCN(S(C)(=O)=O)CC1 | CO[NH+]1CCN(S(C)(=O)=O)CC1 | 906.8
methylthio: CON1CCN(SC)CC1 | CO[NH+]1CCN(SC)CC1 | 916.3
methoxy: CON1CCN(OC)CC1 | CON1CC[NH+](OC)CC1 | 917.9
hydroxy: CON1CCN(O)CC1 | CO[NH+]1CCN(O)CC1 | 919.3
amino: CON1CCN(N)CC1 | CO[NH+]1CCN(N)CC1 | 920.7
carbamoyl: CON1CCN(C(N)=O)CC1 | CO[NH+]1CCN(C(N)=O)CC1 | 921.6
methyl: CON1CCN(C)CC1 | CO[NH+]1CCN(C)CC1 | 927.9
dimethylamino: CON1CCN(N(C)C)CC1 | CO[NH+]1CCN(N(C)C)CC1 | 930.0
benzyl: CON1CCN(Cc2ccccc2)CC1 | CO[NH+]1CCN(Cc2ccccc2)CC1 | 933.6